Geometry, calculated (gas phase, Å, at the energy minimum)

26
C8H12N4OS
H -2.652 -1.213 -0.288
H -3.684 0.128 -2.313
H 0.082 1.671 -1.079
N 0.670 -1.605 1.376
H 4.058 0.562 1.482
C 1.112 0.667 0.417
C 0.176 0.737 -0.540
C -1.159 -0.232 -2.402
C 3.479 0.375 2.383
C -0.774 -0.354 -0.930
H -0.293 -1.323 -0.784
H -3.618 1.907 -2.429
H -1.751 -0.415 1.003
N 2.414 -0.566 2.109
C -3.103 1.023 -2.066
H -0.272 -0.226 -3.032
C 1.369 -0.484 1.265
S -2.993 1.165 -0.267
O -1.851 0.971 -2.698
H 1.739 1.531 0.595
H 3.068 1.308 2.758
C -2.027 -0.350 -0.047
N 2.362 -1.751 2.741
H 4.113 -0.076 3.139
N 1.316 -2.360 2.293
H -1.781 -1.090 -2.685

Structure: Cn1nnnc1/C=C\[C@@H]1COCSC1

33
C13H16O4
O 1.764 -1.995 -2.078
H 1.575 -0.780 2.246
C -1.244 0.318 0.851
C -1.204 2.708 0.539
H 1.853 1.543 1.396
H 1.975 -3.632 -0.189
O 0.674 -3.294 1.360
C 1.709 -1.499 0.233
C 0.158 2.712 0.848
H 1.811 -2.419 -4.052
C 1.143 -1.941 -3.343
H 0.186 -2.471 -3.333
H -2.961 1.477 0.321
H 0.790 -0.334 -1.330
H -0.009 -1.883 -1.023
H -1.809 -0.602 0.870
C 0.111 0.307 1.155
C -1.906 1.507 0.544
C 0.073 -2.176 1.829
H -3.720 3.582 0.808
H -3.378 4.985 -0.228
O -0.931 -2.217 2.478
C -3.133 3.946 -0.037
H 0.967 -0.906 -3.651
C 0.970 -1.386 -1.085
O -1.749 3.919 0.255
H -3.362 3.348 -0.921
C 1.881 -2.954 0.652
H 0.687 3.653 0.849
H 2.672 -1.000 0.139
C 0.886 -0.956 1.412
H 2.726 -3.084 1.329
C 0.798 1.526 1.155

Structure: COC[C@@H]1COC(=O)[C@@H]1c1ccc(OC)cc1

23
C5H12BNO4
H 2.440 -1.246 -0.836
H -3.444 1.413 1.673
H -0.429 -0.018 1.637
H 0.457 -2.732 0.781
N 0.660 -0.738 0.211
H -1.581 1.265 -1.408
C 0.888 1.523 -0.740
O -3.148 1.318 0.765
O 0.880 2.038 0.504
C 0.049 -2.053 0.035
H 1.292 2.909 0.438
O 1.358 2.103 -1.683
H 0.441 -0.205 -1.823
H 2.437 -1.581 0.908
H 2.592 0.079 0.339
C 2.111 -0.877 0.145
C -1.329 0.439 -0.740
O -1.306 0.346 1.854
C 0.184 0.183 -0.828
B -1.922 0.721 0.707
H -1.026 -1.999 0.179
H -1.859 -0.422 -1.154
H 0.254 -2.467 -0.962

Structure: CN(C)[C@@H](CB(O)O)C(=O)O

17
C5H8BrNO2
H 0.139 -0.872 -2.463
O 0.590 -0.262 3.894
Br -1.498 -1.656 2.859
C -0.016 -0.290 0.218
H 1.783 0.086 -0.836
H 0.753 1.495 -0.643
H 0.099 -0.692 4.601
H -1.818 0.283 -1.799
N -1.163 0.828 -2.344
H 0.804 0.672 -2.993
H -1.491 0.813 -3.300
C 0.011 -0.550 2.717
H 1.378 0.573 1.679
O -0.974 -1.000 -0.029
C 0.154 0.203 -2.255
C 0.744 0.428 -0.878
C 0.506 -0.060 1.574

Structure: NCCC(=O)/C=C(/O)Br